Computed enthalpies of isomers (gas phase, 298.15 K)

C10H7N7O2 (±3 kJ/mol)

isomer	enthalpy above the lowest of these (kJ/mol)
O=C(Nc1ccc2ncnnc2c1)Nc1ncno1	0
C#Cc1nnn(CC(=O)c2cc(C(N)=O)ncn2)n1	142

C9H13NO (±0.9 kJ/mol)

isomer	enthalpy above the lowest of these (kJ/mol)
CN(C)[C@H]1C=C[C@H](C=O)C=C1	0
CN(C)[C@H]1C=C[C@@H](C=O)C=C1	1

C17H25N3O2S (±1.4 kJ/mol)

isomer	enthalpy above the lowest of these (kJ/mol)
C/C=C/c1nsc(/C(=N\O)[C@@H](O)[C@@H]2CCC[C@H]3CCCC[C@H]32)n1	0
C/C=C/c1nsc(/C(=N/O)[C@@H](O)[C@H]2CCC[C@H]3CCCC[C@@H]32)n1	1
C/C=C/c1nsc(/C(=N\O)[C@@H](O)[C@H]2CCC[C@@H]3CCCC[C@@H]32)n1	4
C/C=C/c1nsc(/C(=N/O)[C@@H](O)[C@H]2CCC[C@@H]3CCCC[C@H]32)n1	40

C15H26F2N2 (±3 kJ/mol)

isomer	enthalpy above the lowest of these (kJ/mol)
N[C@@]12CCC[C@@H]1C[C@@H]([C@H](C(F)F)[C@@H]1CCNC1)CC2	0
CC[C@@H]1[C@@H](C)[C@@H](CN(C)C)C[C@@H](C#N)C[C@H]1C(F)F	60

C9H10O2S (±0.9 kJ/mol)

isomer	enthalpy above the lowest of these (kJ/mol)
C=C[C@@H](O)S/C=C\c1ccco1	0
C=C[C@@H](O)S/C=C/c1ccco1	1

C10H11ClO (±0.9 kJ/mol)

isomer	enthalpy above the lowest of these (kJ/mol)
COc1cccc(/C=C/CCl)c1	0
COc1cccc(/C=C\CCl)c1	3

C10H17O2PS (±3 kJ/mol)

isomer	enthalpy above the lowest of these (kJ/mol)
C[P@@](CC(=O)O)[C@H]1SCC[C@@H]2CC[C@@H]21	0
COC(Cc1cccs1)(OC)P(C)C	110

C6H11O2P (±1.7 kJ/mol)

isomer	enthalpy above the lowest of these (kJ/mol)
CC(=O)/C=C/P(C)(C)=O	0
CP(C)[C@@H]1COC(=O)C1	58
C/C(=C\C(=O)O)P(C)C	69
CC(=O)CPCC(C)=O	96
C=CCC[P@@H]CC(=O)O	111
C=COC(=O)CP(C)C	112
C=CC(=O)OCP(C)C	125
CP(C)CC(C=O)C=O	151
C=CCC[P@@H]C(=O)OC	168
CP(C)C(=O)/C=C/CO	176
COC(=O)[P@@H]CC1CC1	193
CC(=O)C[P@@H]C[C@@H]1CO1	225